**Molecules in contact, computed (isolated molecules, best geometry found, against the relaxed molecules far apart, ±0.1 kcal/mol)**

pair: interaction energy (kcal/mol)
- O with CC(C)=O: -6.7

13
O and CC(C)=O, interaction energy -6.7 kcal/mol
O 2.57 -1.56 0.21
H 1.97 -1.11 -0.41
H 3.26 -1.94 -0.34
C -0.23 -0.00 1.13
C -0.33 0.26 -0.35
C -1.54 1.02 -0.82
O 0.51 -0.12 -1.14
H 0.64 -0.62 1.35
H -0.15 0.95 1.66
H -1.14 -0.49 1.48
H -2.45 0.45 -0.59
H -1.48 1.19 -1.89
H -1.62 1.97 -0.30